Isomers, calculated (gas phase, 298.15 K)

**C6H12N2O2 (±0.5 kcal/mol)**

isomer: relative enthalpy (kcal/mol)
- CN/C(=N\O)[C@H]1CCOC1: 49.7
- COCC(N)(C#N)COC: 37.4
- NCN1CCO[C@H](C=O)C1: 29.3
- CC(=O)NN1CCOCC1: 27.7
- NN[C@H]1CCC[C@@H]1C(=O)O: 12.1
- CN(C)CC(=O)CC(N)=O: 3.5
- CC(=O)NC/C(O)=C/CN: 2.6
- CC(=O)CC(=O)N(C)CN: 0.0

**C16H29N3OS (±0.9 kcal/mol)**

- N[C@H]1CN(CO)[C@H]2[C@@H]1CCC[C@@H]2/C=C\[C@H]1CCSCNC1: 17.2
- CC(C)[C@H](CC(C)(C)c1nnsn1)[C@@H]1O[C@H](C)CC[C@H]1C: 0.0

**C11H12O3 (±0.2 kcal/mol)**

- O=C(O)[C@H](C[C@@H]1CO1)c1ccccc1: 0.0
- O=C(O)[C@H](C[C@H]1CO1)c1ccccc1: 0.0

**C11H20ClN (±0.2 kcal/mol)**

- CC(C)[C@H]1CC[C@@H](Cl)CC[C@@H]2N[C@H]21: 8.4
- CC(C)[C@H]1CC[C@@H](Cl)CC[C@H]2N[C@@H]21: 5.3
- CC(C)[C@H]1CC[C@@H](Cl)CC[C@H]2N[C@H]21: 5.3
- CC(C)[C@H]1CC[C@H](Cl)CC[C@@H]2N[C@@H]21: 0.0

**C11H13NO (±0.2 kcal/mol)**

- CC/C=C\C=N/Oc1ccccc1: 2.5
- CC/C=C\C=N\Oc1ccccc1: 1.5
- CC/C=C/C=N\Oc1ccccc1: 0.6
- CC/C=C/C=N/Oc1ccccc1: 0.0

**C15H15N5O2S (±1 kcal/mol)**

- c1cc2nnc(Oc3nnno3)cc2cc1CSC1CCCC1: 62.6
- CNc1cnsc1C#C[C@H]1C[C@@H](NC(=O)c2ccnnc2)CO1: 57.3
- O[C@H](OCCc1cnnc2ccnnc12)c1nc2c(s1)CCC2: 42.7
- C[C@H]1C[C@]1(C#N)NS(=O)(=O)c1cc(/C=C/c2ccncn2)c[nH]1: 30.5
- CC(=O)c1nc(/C=C/c2ccc(NN)c3c2CN3C(C)=O)ns1: 26.8
- CSc1cnc2c(c1)CC[C@H](C(=O)O)[C@H]2/C=N\c1ccnnn1: 19.4
- O=C(Nc1ncccc1C(=O)[C@H]1CCCSC1)c1nccnn1: 7.4
- O=C(Nc1ccccn1)Nc1nnccc1C(=O)CC[C@H]1CS1: 0.0

**C13H15Cl (±0.2 kcal/mol)**

- C=C[C@H]1CC[C@H](c2ccc(Cl)cc2)C1: 0.1
- C=C[C@H]1CC[C@@H](c2ccc(Cl)cc2)C1: 0.0

**C14H26S (±0.2 kcal/mol)**

- CS[C@H]1CCC[C@H]1CCCC1CCCC1: 0.1
- CS[C@H]1CCC[C@@H]1CCCC1CCCC1: 0.0